Conformers (computed, gas phase, atoms numbered as in the SMILES, hydrogens last, from a machine-learned potential, ±0.4 kJ/mol)

CC(=O)[C@H]1C[C@@H]2[C@@H](C(F)(F)F)CCN[C@]23CCN[C@@H]13:

conformer	shape	relative energy (kJ/mol)
1	C1-C2-C4-C5 -164°; C6-C7-C8-F9 59°	0.0
2	C1-C2-C4-C5 -167°; C6-C7-C8-F9 58°	4.6
3	C1-C2-C4-C5 -162°; C6-C7-C8-F9 173°; C5 on C6 equatorial; C8 on C7 equatorial; C16 on C15 axial; C19 on C15 equatorial	4.8
4	C1-C2-C4-C5 44°; C6-C7-C8-F9 -67°; C5 on C6 equatorial; C8 on C7 equatorial; C16 on C15 axial; C19 on C15 equatorial	7.4
5	C1-C2-C4-C5 -178°; C6-C7-C8-F9 174°; C5 on C6 equatorial; C8 on C7 equatorial; C16 on C15 axial; C19 on C15 equatorial	8.7

CC(=O)[C@H]1C[C@H]2[C@H](CN1)NCN2Cc1cccc(F)c1:

conformer	shape	relative energy (kJ/mol)
1	C1-C2-C4-C5 48°; C11-N12-C13-C14 173°; N12-C13-C14-C15 -55°; C2 on C4 axial; N12 on C6 equatorial; N10 on C7 equatorial	0.0
2	C1-C2-C4-C5 44°; C11-N12-C13-C14 174°; N12-C13-C14-C15 -50°; C2 on C4 axial; N12 on C6 equatorial; N10 on C7 equatorial	0.6
3	C1-C2-C4-C5 46°; C11-N12-C13-C14 67°; N12-C13-C14-C15 -131°; C2 on C4 axial; N12 on C6 equatorial; N10 on C7 equatorial	1.5
4	C1-C2-C4-C5 -164°; C11-N12-C13-C14 68°; N12-C13-C14-C15 -133°; C2 on C4 axial; N12 on C6 equatorial; N10 on C7 equatorial	5.2
5	C1-C2-C4-C5 -164°; C11-N12-C13-C14 67°; N12-C13-C14-C15 53°; C2 on C4 axial; N12 on C6 equatorial; N10 on C7 equatorial	6.3

CC(=O)[C@H]1C[C@H]2[C@@H](CN1)NCN2Cc1cccc(F)c1:

conformer	shape	relative energy (kJ/mol)
1	C1-C2-C4-C5 -90°; C11-N12-C13-C14 172°; N12-C13-C14-C15 -59°	0.0
2	C1-C2-C4-C5 -101°; C11-N12-C13-C14 68°; N12-C13-C14-C15 -125°	0.3
3	C1-C2-C4-C5 -69°; C11-N12-C13-C14 68°; N12-C13-C14-C15 53°	2.8
4	C1-C2-C4-C5 59°; C11-N12-C13-C14 -69°; N12-C13-C14-C15 133°; hydrogen bond N9-H···O3 2.12 Å	4.9
5	C1-C2-C4-C5 -172°; C11-N12-C13-C14 172°; N12-C13-C14-C15 -68°	6.8

CC(=O)[C@H]1C[C@@H]2[C@H](CN1)NCN2Cc1cccc(F)c1:

conformer	shape	relative energy (kJ/mol)
1	C1-C2-C4-C5 57°; C11-N12-C13-C14 -173°; N12-C13-C14-C15 64°; hydrogen bond N9-H···O3 2.18 Å	0.0
2	C1-C2-C4-C5 56°; C11-N12-C13-C14 -174°; N12-C13-C14-C15 -139°; hydrogen bond N9-H···O3 2.18 Å	4.7
3	C1-C2-C4-C5 -65°; C11-N12-C13-C14 -66°; N12-C13-C14-C15 -38°; C2 on C4 equatorial; N12 on C6 equatorial; N10 on C7 axial	7.5
4	C1-C2-C4-C5 -88°; C11-N12-C13-C14 -172°; N12-C13-C14-C15 -123°	9.3
5	C1-C2-C4-C5 -95°; C11-N12-C13-C14 -67°; N12-C13-C14-C15 124°	9.4

CC(=O)[C@H]1C[C@@H]2[C@@H](CN1)NCN2Cc1cccc(F)c1:

conformer	shape	relative energy (kJ/mol)
1	C1-C2-C4-C5 84°; C11-N12-C13-C14 -68°; N12-C13-C14-C15 134°; C2 on C4 equatorial; N12 on C6 equatorial; N10 on C7 equatorial	0.0
2	C1-C2-C4-C5 83°; C11-N12-C13-C14 -175°; N12-C13-C14-C15 59°; C2 on C4 equatorial; N12 on C6 equatorial; N10 on C7 equatorial	2.2
3	C1-C2-C4-C5 -91°; C11-N12-C13-C14 -69°; N12-C13-C14-C15 129°; C2 on C4 equatorial; N12 on C6 equatorial; N10 on C7 equatorial	2.9
4	C1-C2-C4-C5 159°; C11-N12-C13-C14 -67°; N12-C13-C14-C15 133°; C2 on C4 equatorial; N12 on C6 equatorial; N10 on C7 equatorial	3.6
5	C1-C2-C4-C5 -62°; C11-N12-C13-C14 -67°; N12-C13-C14-C15 135°; C2 on C4 equatorial; N12 on C6 equatorial; N10 on C7 equatorial	4.8

CC(=O)[C@H]1C[C@H]2[C@@H](CNC[C@@]2(S)CCO)[C@@H]1S:

conformer	shape	relative energy (kJ/mol)
1	C1-C2-C4-C5 157°; C10-C11-S12-H31 -57°; C10-C11-C13-C14 -34°; C11-C13-C14-O15 82°; C13-C14-O15-H36 -31°; C5 on C6 equatorial; C16 on C7 equatorial; S12 on C11 equatorial; C13 on C11 axial; hydrogen bond O15-H···N9 1.96 Å	0.0
2	C1-C2-C4-C5 71°; C10-C11-S12-H31 -49°; C10-C11-C13-C14 -43°; C11-C13-C14-O15 82°; C13-C14-O15-H36 -176°; C5 on C6 equatorial; C16 on C7 equatorial; S12 on C11 equatorial; C13 on C11 axial	6.6
3	C1-C2-C4-C5 159°; C10-C11-S12-H31 174°; C10-C11-C13-C14 70°; C11-C13-C14-O15 -67°; C13-C14-O15-H36 55°; C5 on C6 equatorial; C16 on C7 equatorial; S12 on C11 equatorial; C13 on C11 axial; hydrogen bond O15-H···N9 1.85 Å	6.8
4	C1-C2-C4-C5 85°; C10-C11-S12-H31 48°; C10-C11-C13-C14 -48°; C11-C13-C14-O15 80°; C13-C14-O15-H36 -180°; C5 on C6 equatorial; C16 on C7 equatorial; S12 on C11 equatorial; C13 on C11 axial	10.0
5	C1-C2-C4-C5 150°; C10-C11-S12-H31 58°; C10-C11-C13-C14 -85°; C11-C13-C14-O15 57°; C13-C14-O15-H36 176°; C5 on C6 equatorial; C16 on C7 equatorial; S12 on C11 equatorial; C13 on C11 axial	11.1